# Calculated reaction thermochemistry (isolated molecules, 298.15 K, ±0.7 kcal/mol)

reaction: type, ΔH (kcal/mol), Gibbs energy of reaction (kcal/mol), log10 K
C#Cc1ncc(Cl)c(CCO)n1 + Cl = C#Cc1nccc(CCO)n1 + ClCl: reverse of the chlorination of the aromatic ring, 27.8, 27.3, -20.0